## Bond lengths and angles (computed, isolated molecules, atoms numbered as in the SMILES, hydrogens last)

### c1coc(CCC[C@H]2CCC[C@@H]2NCc2ncco2)n1

bond,length (Å)
C1:C2,1.347
C2:O3,1.365
O3:C4,1.357
C4-C5,1.486
C5-C6,1.529
C6-C7,1.521
C7-C8,1.523
C8-C9,1.540
C9-C10,1.526
C10-C11,1.526
C11-C12,1.532
C12-N13,1.467
N13-C14,1.455
C14-C15,1.495
C15:N16,1.293
N16:C17,1.392
C17:C18,1.348
C18:O19,1.368
C4:N20,1.293
N20:C1,1.393
C12-C8,1.551
O19:C15,1.356

angle,value (degrees)
C2-C1-N20,109.0
C1-C2-O3,108.0
C2-O3-C4,104.6
O3-C4-C5,117.4
O3-C4-N20,114.0
C5-C4-N20,128.6
C4-C5-C6,112.7
C5-C6-C7,112.4
C6-C7-C8,113.3
C7-C8-C9,113.9
C7-C8-C12,112.7
C9-C8-C12,105.4
C8-C9-C10,104.5
C9-C10-C11,101.9

### c1coc(CCc2nnco2)n1

bond,length (Å)
C1:C2,1.347
C2:O3,1.368
O3:C4,1.354
C4-C5,1.485
C5-C6,1.520
C6-C7,1.482
C7:N8,1.288
N8:N9,1.405
N9:C10,1.283
C10:O11,1.354
C4:N12,1.292
N12:C1,1.393
O11:C7,1.359

angle,value (degrees)
C2-C1-N12,109.0
C1-C2-O3,108.0
C2-O3-C4,104.4
O3-C4-C5,117.2
O3-C4-N12,114.3
C5-C4-N12,128.5
C4-C5-C6,110.8
C5-C6-C7,111.1
C6-C7-N8,128.8
C6-C7-O11,118.5
N8-C7-O11,112.8
C7-N8-N9,106.2
N8-N9-C10,105.4
N9-C10-O11,113.7

### c1coc(CNC2CCCCC2)n1

bond,length (Å)
C1:C2,1.348
C2:O3,1.368
O3:C4,1.355
C4-C5,1.500
C5-N6,1.450
N6-C7,1.463
C7-C8,1.521
C8-C9,1.525
C9-C10,1.525
C10-C11,1.525
C11-C12,1.526
C4:N13,1.292
N13:C1,1.392
C12-C7,1.524

angle,value (degrees)
C2-C1-N13,109.0
C1-C2-O3,107.9
C2-O3-C4,104.4
O3-C4-C5,118.3
O3-C4-N13,114.2
C5-C4-N13,127.5
C4-C5-N6,113.7
C5-N6-C7,113.8
N6-C7-C8,109.1
N6-C7-C12,110.9
C8-C7-C12,110.1
C7-C8-C9,111.3
C8-C9-C10,111.1
C9-C10-C11,110.9

### c1coc(CS[C@H]2CC[C@@H]3CCSC[C@H]3O2)c1

bond,length (Å)
C1:C2,1.355
C2:O3,1.359
O3:C4,1.357
C4-C5,1.478
C5-S6,1.824
S6-C7,1.795
C7-C8,1.520
C8-C9,1.526
C9-C10,1.525
C10-C11,1.525
C11-C12,1.521
C12-S13,1.807
S13-C14,1.802
C14-C15,1.514
C15-O16,1.424
C4:C17,1.359
C17:C1,1.432
O16-C7,1.416
C15-C10,1.525

angle,value (degrees)
C2-C1-C17,105.8
C1-C2-O3,110.7
C2-O3-C4,106.9
O3-C4-C5,117.7
O3-C4-C17,110.3
C5-C4-C17,132.0
C4-C5-S6,114.6
C5-S6-C7,99.8
S6-C7-C8,110.8
S6-C7-O16,108.6
C8-C7-O16,110.6
C7-C8-C9,109.4
C8-C9-C10,111.4
C9-C10-C11,111.7

### c1coc(Cc2cnncn2)c1

bond,length (Å)
C1:C2,1.354
C2:O3,1.361
O3:C4,1.363
C4-C5,1.483
C5-C6,1.507
C6:C7,1.400
C7:N8,1.326
N8:N9,1.334
N9:C10,1.328
C10:N11,1.338
C4:C12,1.356
C12:C1,1.433
N11:C6,1.325

angle,value (degrees)
C2-C1-C12,106.0
C1-C2-O3,110.6
C2-O3-C4,106.9
O3-C4-C5,116.2
O3-C4-C12,110.1
C5-C4-C12,133.7
C4-C5-C6,114.3
C5-C6-C7,123.1
C5-C6-N11,117.4
C7-C6-N11,119.5
C6-C7-N8,122.2
C7-N8-N9,118.4
N8-N9-C10,117.7
N9-C10-N11,127.3

### c1coc(/N=N/c2cnc3nccnc3n2)c1

bond,length (Å)
C1:C2,1.363
C2:O3,1.349
O3:C4,1.359
C4-N5,1.374
N5=N6,1.262
N6-C7,1.419
C7:C8,1.432
C8:N9,1.305
N9:C10,1.362
C10:N11,1.354
N11:C12,1.311
C12:C13,1.418
C13:N14,1.311
N14:C15,1.356
C15:N16,1.356
C4:C17,1.369
C17:C1,1.418
N16:C7,1.306
C15:C10,1.413

angle,value (degrees)
C2-C1-C17,106.2
C1-C2-O3,111.0
C2-O3-C4,106.4
O3-C4-N5,114.0
O3-C4-C17,110.8
N5-C4-C17,135.3
C4-N5-N6,113.1
N5-N6-C7,112.7
N6-C7-C8,123.2
N6-C7-N16,114.1
C8-C7-N16,122.8
C7-C8-N9,122.1
C8-N9-C10,116.2
N9-C10-N11,116.8